**Electron affinities of radicals, computed (gas phase, 298.15 K, from a machine-learned potential, ±0.03 eV)**

radical,anion,electron affinity (eV)
C=COC(C=Cc1ccc([N+](=O)[O-])cc1)B([O])O,C=COC(C=Cc1ccc([N+](=O)[O-])cc1)B([O-])O,3.813